One bond to hydrogen stretched or pressed, calculated positions (Å) and forces (meV/Å, ±9). Atoms in the order of the SMILES, hydrogens last

| molecule | bond | relaxed length (Å) | length (Å) | force on H, away from its neighbour (meV/Å) | energy above the relaxed shape (meV) |
| --- | --- | --- | --- | --- | --- |
| N#C[C@@H](CCO)Cc1ccc(N)cc1 | C7–H22 | 1.092 | 1.418 | -4377 | 974 |

**N#C[C@@H](CCO)Cc1ccc(N)cc1**

| atom | x (Å) | y (Å) | z (Å) | Fx (meV/Å) | Fy (meV/Å) | Fz (meV/Å) |
| --- | --- | --- | --- | --- | --- | --- |
| N1 | 1.175 | 2.898 | 0.999 | 5 | 5 | -10 |
| C2 | 0.192 | 2.304 | 0.857 | -21 | -11 | -5 |
| C3 | -1.052 | 1.548 | 0.668 | 93 | 95 | 352 |
| C4 | -1.329 | 1.350 | -0.825 | 31 | -94 | -21 |
| C5 | -1.491 | 2.656 | -1.569 | -3 | 23 | 40 |
| O6 | -2.604 | 3.337 | -1.001 | 5 | 20 | -14 |
| C7 | -1.006 | 0.217 | 1.444 | 700 | 687 | 3318 |
| C8 | 0.000 | -0.770 | 0.918 | 58 | 122 | 297 |
| C9 | 1.355 | -0.661 | 1.232 | 59 | -5 | -43 |
| C10 | 2.286 | -1.551 | 0.716 | 0 | 36 | 21 |
| C11 | 1.887 | -2.588 | -0.129 | -28 | -11 | -33 |
| N12 | 2.831 | -3.447 | -0.695 | -44 | 9 | -4 |
| C13 | 0.533 | -2.707 | -0.444 | 53 | -5 | -9 |
| C14 | -0.390 | -1.810 | 0.075 | -87 | 26 | 44 |
| H15 | -1.853 | 2.162 | 1.084 | 19 | -18 | -10 |
| H16 | -0.520 | 0.773 | -1.276 | -12 | 10 | -3 |
| H17 | -2.247 | 0.768 | -0.923 | -17 | -5 | -12 |
| H18 | -1.662 | 2.453 | -2.629 | 0 | -9 | -3 |
| H19 | -0.582 | 3.256 | -1.476 | -7 | -10 | -1 |
| H20 | -2.648 | 4.217 | -1.378 | -2 | -19 | 9 |
| H21 | -2.005 | -0.218 | 1.391 | 44 | 48 | 267 |
| H22 | -0.745 | 0.501 | 2.809 | -845 | -866 | -4207 |
| H23 | 1.692 | 0.134 | 1.884 | -19 | -14 | 12 |
| H24 | 3.333 | -1.441 | 0.971 | -4 | -3 | -3 |
| H25 | 2.466 | -4.349 | -0.952 | -3 | -10 | -7 |
| H26 | 3.679 | -3.536 | -0.163 | 34 | -1 | 19 |
| H27 | 0.204 | -3.506 | -1.097 | -4 | 10 | 4 |
| H28 | -1.436 | -1.926 | -0.178 | -4 | -8 | -1 |